**Bond strengths (calculated, isolated molecules, 298.15 K, ±0.5 kcal/mol)**

**Oc1ccc2cccc(F)c2c1**

| bond | radicals formed | bond dissociation enthalpy (kcal/mol) |
| --- | --- | --- |
| C-F | Oc1ccc2ccc[c]c2c1 + [F] | 126.8 |
| C-H | Oc1ccc2cc[c]c(F)c2c1 + [H] | 115.4 |
| C-H | Oc1[c]c2c(F)cccc2cc1 + [H] | 115.1 |
| C-H | Oc1[c]cc2cccc(F)c2c1 + [H] | 114.0 |
| C-H | Oc1ccc2[c]ccc(F)c2c1 + [H] | 113.9 |
| C-H | Oc1c[c]c2cccc(F)c2c1 + [H] | 113.5 |
| C-H | Oc1ccc2c[c]cc(F)c2c1 + [H] | 113.4 |
| C-O | [OH] + Fc1cccc2cc[c]cc12 | 112.2 |
| O-H | [O]c1ccc2cccc(F)c2c1 + [H] | 86.1 |

**Oc1ccc2cccc(S)c2c1**

| bond | radicals formed | bond dissociation enthalpy (kcal/mol) |
| --- | --- | --- |
| C-H | Oc1[c]cc2cccc(S)c2c1 + [H] | 114.1 |
| C-H | Oc1ccc2[c]ccc(S)c2c1 + [H] | 113.3 |
| C-H | Oc1c[c]c2cccc(S)c2c1 + [H] | 113.3 |
| C-H | Oc1[c]c2c(S)cccc2cc1 + [H] | 113.2 |
| C-H | Oc1ccc2c[c]cc(S)c2c1 + [H] | 113.0 |
| C-H | Oc1ccc2cc[c]c(S)c2c1 + [H] | 112.6 |
| C-O | [OH] + Sc1cccc2cc[c]cc12 | 112.1 |
| C-S | Oc1ccc2ccc[c]c2c1 + [SH] | 88.1 |
| O-H | [O]c1ccc2cccc(S)c2c1 + [H] | 85.3 |
| S-H | Oc1ccc2cccc([S])c2c1 + [H] | 77.7 |

**Oc1ccc2ccccc2c1**

| bond | radicals formed | bond dissociation enthalpy (kcal/mol) |
| --- | --- | --- |
| C-H | Oc1[c]c2ccccc2cc1 + [H] | 113.5 |
| C-H | Oc1c[c]c2ccccc2c1 + [H] | 113.2 |
| C-H | Oc1[c]cc2ccccc2c1 + [H] | 113.1 |
| C-H | Oc1ccc2cc[c]cc2c1 + [H] | 112.7 |
| C-H | Oc1ccc2c[c]ccc2c1 + [H] | 112.5 |
| C-H | Oc1ccc2ccc[c]c2c1 + [H] | 112.5 |
| C-H | Oc1ccc2[c]cccc2c1 + [H] | 112.5 |
| C-O | [OH] + [c]1ccc2ccccc2c1 | 111.2 |
| O-H | [O]c1ccc2ccccc2c1 + [H] | 84.8 |